# Computed effects of one substituent (gas phase)

## Length of the C=O bond

substituent	molecule	length of the C=O bond (Å)
nitro	Cc1cccc(C(=O)NC[N+](=O)[O-])c1	1.214
fluoro	Cc1cccc(C(=O)NCF)c1	1.214
bromo	Cc1cccc(C(=O)NCBr)c1	1.215
chloro	Cc1cccc(C(=O)NCCl)c1	1.215
cyano	Cc1cccc(C(=O)NCC#N)c1	1.216
acetoxy	CC(=O)OCNC(=O)c1cccc(C)c1	1.217
trifluoromethyl	Cc1cccc(C(=O)NCC(F)(F)F)c1	1.217
methoxy	COCNC(=O)c1cccc(C)c1	1.219
methylsulfonyl	Cc1cccc(C(=O)NCS(C)(=O)=O)c1	1.220
methylthio	CSCNC(=O)c1cccc(C)c1	1.220
dimethylamino	Cc1cccc(C(=O)NCN(C)C)c1	1.220
mercapto	Cc1cccc(C(=O)NCS)c1	1.220
vinyl	C=CCNC(=O)c1cccc(C)c1	1.220
H	CNC(=O)c1cccc(C)c1	1.221
tert-butyl	Cc1cccc(C(=O)NCC(C)(C)C)c1	1.221
ethynyl	C#CCNC(=O)c1cccc(C)c1	1.221
cyclopropyl	Cc1cccc(C(=O)NCC2CC2)c1	1.221
methyl	CCNC(=O)c1cccc(C)c1	1.221
ethyl	CCCNC(=O)c1cccc(C)c1	1.221
phenyl	Cc1cccc(C(=O)NCc2ccccc2)c1	1.221
isopropyl	Cc1cccc(C(=O)NCC(C)C)c1	1.221
formyl	Cc1cccc(C(=O)NCC=O)c1	1.222
carboxy	Cc1cccc(C(=O)NCC(=O)O)c1	1.222
benzyl	Cc1cccc(C(=O)NCCc2ccccc2)c1	1.222
methoxycarbonyl	COC(=O)CNC(=O)c1cccc(C)c1	1.222
aminomethyl	Cc1cccc(C(=O)NCCN)c1	1.222
acetyl	CC(=O)CNC(=O)c1cccc(C)c1	1.222
acetamido	CC(=O)NCNC(=O)c1cccc(C)c1	1.223
amino	Cc1cccc(C(=O)NCN)c1	1.223
hydroxy	Cc1cccc(C(=O)NCO)c1	1.224
carbamoyl	Cc1cccc(C(=O)NCC(N)=O)c1	1.227
hydroxymethyl	Cc1cccc(C(=O)NCCO)c1	1.228

## Length of the N:O bond

substituent	molecule	length of the N:O bond (Å)
cyano	N#Cc1cc(C(N)=O)on1	1.377
trifluoromethyl	NC(=O)c1cc(C(F)(F)F)no1	1.379
carbamoyl	NC(=O)c1cc(C(N)=O)on1	1.380
ethynyl	C#Cc1cc(C(N)=O)on1	1.383
methylsulfonyl	CS(=O)(=O)c1cc(C(N)=O)on1	1.386
propynyl	CC#Cc1cc(C(N)=O)on1	1.386
vinyl	C=Cc1cc(C(N)=O)on1	1.389
2-thienyl	NC(=O)c1cc(-c2cccs2)no1	1.389
acetamido	CC(=O)Nc1cc(C(N)=O)on1	1.389
isopropenyl	C=C(C)c1cc(C(N)=O)on1	1.389
H	NC(=O)c1ccno1	1.391
aminomethyl	NCc1cc(C(N)=O)on1	1.392
bromo	NC(=O)c1cc(Br)no1	1.393
ethyl	CCc1cc(C(N)=O)on1	1.395
hydroxy	NC(=O)c1cc(O)no1	1.396
methoxy	COc1cc(C(N)=O)on1	1.398
methylthio	CSc1cc(C(N)=O)on1	1.400
dimethylamino	CN(C)c1cc(C(N)=O)on1	1.402

substituent	molecule	length of the N:O bond (Å)
methoxycarbonyl	COC(=O)c1cc(SC)no1	1.395
ethynyl	C#Cc1cc(SC)no1	1.396
carbamoyl	CSc1cc(C(N)=O)on1	1.400
H	CSc1ccon1	1.400
trifluoromethyl	CSc1cc(C(F)(F)F)on1	1.400
isopropyl	CSc1cc(C(C)C)on1	1.403
aminomethyl	CSc1cc(CN)on1	1.403
ethyl	CCc1cc(SC)no1	1.403
methyl	CSc1cc(C)on1	1.404
fluoro	CSc1cc(F)on1	1.416
dimethylamino	CSc1cc(N(C)C)on1	1.419